Torsional profiles (calculated, isolated molecules, the rest relaxed at each angle, atoms numbered as in the SMILES, hydrogens last, ±0.1 kcal/mol):

**C#Cc1ccc(CCl)cc1**

C5-C6-C7-Cl8 angle (degrees)	relative energy (kcal/mol)
0	1.1
15	1.0
30	0.8
45	0.5
60	0.3
75	0.1
90	0.0
105	0.1
120	0.2
135	0.5
150	0.7
165	1.0
180	1.1
195	1.0
210	0.7
225	0.5
240	0.2
255	0.1
270	0.0
285	0.1
300	0.3
315	0.5
330	0.8
345	1.0

**C[P@@H][C@@H]1CO1**

C1-P2-C3-C4 angle (degrees)	relative energy (kcal/mol)
0	1.7
15	1.7
30	2.1
45	2.5
60	2.9
75	2.9
90	2.1
105	0.9
120	0.1
135	0.0
150	0.6
165	1.8
180	2.8
195	3.1
210	2.5
225	1.6
240	1.0
255	0.9
270	1.1
285	1.7
300	2.6
315	3.1
330	2.8
345	2.1